Conformers (calculated, isolated molecules, atoms numbered as in the SMILES, hydrogens last, ±0.1 kcal/mol)

C=C[C@@H](CC#N)S/C=C/S(C)(=O)=O

conformer,shape,energy above the lowest (kcal/mol)
1,C1-C2-C3-C4 -8°; C2-C3-C4-C5 -177°; C2-C3-S7-C8 153°; C3-S7-C8-C9 157°; C8-C9-S10-C11 102°,0.00
2,C1-C2-C3-C4 126°; C2-C3-C4-C5 57°; C2-C3-S7-C8 64°; C3-S7-C8-C9 171°; C8-C9-S10-C11 -111°,0.21
3,C1-C2-C3-C4 125°; C2-C3-C4-C5 -64°; C2-C3-S7-C8 60°; C3-S7-C8-C9 179°; C8-C9-S10-C11 114°,0.36
4,C1-C2-C3-C4 117°; C2-C3-C4-C5 180°; C2-C3-S7-C8 159°; C3-S7-C8-C9 158°; C8-C9-S10-C11 102°,0.44
5,C1-C2-C3-C4 -12°; C2-C3-C4-C5 -172°; C2-C3-S7-C8 -59°; C3-S7-C8-C9 -164°; C8-C9-S10-C11 110°,0.49

C#C/C=C/[C@@H]1C[C@@H]1CF

conformer,shape,energy above the lowest (kcal/mol)
1,C3-C4-C5-C6 -151°; C6-C7-C8-F9 84°,0.00
2,C3-C4-C5-C6 -21°; C6-C7-C8-F9 77°,0.57
3,C3-C4-C5-C6 116°; C6-C7-C8-F9 -158°,1.01
4,C3-C4-C5-C6 9°; C6-C7-C8-F9 19°,2.49